Conformers (calculated, isolated molecules, atoms numbered as in the SMILES, hydrogens last, from a machine-learned potential, ±0.1 kcal/mol)

CC(=O)NC[C@@](N)(C#N)CO:

| conformer | shape | ΔE (kcal/mol) |
| --- | --- | --- |
| 1 | C1-C2-N4-C5 -177°; C2-N4-C5-C6 -92°; N4-C5-C6-N7 -178°; C5-C6-N7-H18 166°; C5-C6-C10-O11 62°; hydrogen bond O11-H···O3 1.88 Å | 0.00 |
| 2 | C1-C2-N4-C5 -180°; C2-N4-C5-C6 94°; N4-C5-C6-N7 59°; C5-C6-N7-H18 -169°; C5-C6-C10-O11 -58°; hydrogen bond O11-H···O3 1.88 Å | 1.71 |
| 3 | C1-C2-N4-C5 -180°; C2-N4-C5-C6 84°; N4-C5-C6-N7 -79°; C5-C6-N7-H18 154°; C5-C6-C10-O11 62°; hydrogen bond N7-H···O3 2.04 Å; hydrogen bond O11-H···N7 2.25 Å | 2.97 |
| 4 | C1-C2-N4-C5 174°; C2-N4-C5-C6 95°; N4-C5-C6-N7 57°; C5-C6-N7-H18 -82°; C5-C6-C10-O11 -54°; hydrogen bond O11-H···O3 1.90 Å | 3.17 |
| 5 | C1-C2-N4-C5 175°; C2-N4-C5-C6 95°; N4-C5-C6-N7 55°; C5-C6-N7-H18 65°; C5-C6-C10-O11 -54°; hydrogen bond O11-H···O3 1.89 Å | 4.40 |

COC(=O)CC(=O)OCC=O:

| conformer | shape | ΔE (kcal/mol) |
| --- | --- | --- |
| 1 | C1-O2-C3-O4 0°; O2-C3-C5-C6 178°; C3-C5-C6-O7 98°; C5-C6-O8-C9 173°; C6-O8-C9-C10 -70° | 0.00 |
| 2 | C1-O2-C3-O4 1°; O2-C3-C5-C6 -175°; C3-C5-C6-O7 -103°; C5-C6-O8-C9 179°; C6-O8-C9-C10 -76° | 0.32 |
| 3 | C1-O2-C3-O4 3°; O2-C3-C5-C6 71°; C3-C5-C6-O7 19°; C5-C6-O8-C9 -172°; C6-O8-C9-C10 75° | 0.69 |
| 4 | C1-O2-C3-O4 4°; O2-C3-C5-C6 74°; C3-C5-C6-O7 13°; C5-C6-O8-C9 -177°; C6-O8-C9-C10 -70° | 0.99 |
| 5 | C1-O2-C3-O4 0°; O2-C3-C5-C6 175°; C3-C5-C6-O7 100°; C5-C6-O8-C9 175°; C6-O8-C9-C10 177° | 2.02 |

OCC[C@@H]1CC[C@@]2(OC(F)(F)F)CC[C@@H]2C1:

| conformer | shape | ΔE (kcal/mol) |
| --- | --- | --- |
| 1 | H17-O1-C2-C3 178°; O1-C2-C3-C4 58°; C2-C3-C4-C5 -175°; C6-C7-O8-C9 62°; C7-O8-C9-F10 155°; C3 on C4 equatorial; O8 on C7 axial; C13 on C7 equatorial; C14 on C15 equatorial | 0.00 |
| 2 | H17-O1-C2-C3 63°; O1-C2-C3-C4 57°; C2-C3-C4-C5 -173°; C6-C7-O8-C9 62°; C7-O8-C9-F10 155°; C3 on C4 equatorial; O8 on C7 axial; C13 on C7 equatorial; C14 on C15 equatorial | 0.27 |
| 3 | H17-O1-C2-C3 67°; O1-C2-C3-C4 -60°; C2-C3-C4-C5 -59°; C6-C7-O8-C9 62°; C7-O8-C9-F10 35°; C3 on C4 equatorial; O8 on C7 axial; C13 on C7 equatorial; C14 on C15 equatorial | 0.86 |
| 4 | H17-O1-C2-C3 -58°; O1-C2-C3-C4 178°; C2-C3-C4-C5 -172°; C6-C7-O8-C9 91°; C7-O8-C9-F10 -153°; C3 on C4 equatorial; O8 on C7 axial; C13 on C7 equatorial; C14 on C15 equatorial | 0.90 |
| 5 | H17-O1-C2-C3 -175°; O1-C2-C3-C4 -172°; C2-C3-C4-C5 -60°; C6-C7-O8-C9 62°; C7-O8-C9-F10 155°; C3 on C4 equatorial; O8 on C7 axial; C13 on C7 equatorial; C14 on C15 equatorial | 1.00 |

OCC[C@@H]1CC[C@]2(OC(F)(F)F)CC[C@@H]2C1:

| conformer | shape | ΔE (kcal/mol) |
| --- | --- | --- |
| 1 | H17-O1-C2-C3 -179°; O1-C2-C3-C4 -179°; C2-C3-C4-C5 -61°; C6-C7-O8-C9 -61°; C7-O8-C9-F10 -160° | 0.00 |
| 2 | H17-O1-C2-C3 -60°; O1-C2-C3-C4 179°; C2-C3-C4-C5 -168°; C6-C7-O8-C9 -61°; C7-O8-C9-F10 81° | 0.37 |
| 3 | H17-O1-C2-C3 -63°; O1-C2-C3-C4 -57°; C2-C3-C4-C5 -65°; C6-C7-O8-C9 -53°; C7-O8-C9-F10 81° | 0.66 |
| 4 | H17-O1-C2-C3 -176°; O1-C2-C3-C4 -60°; C2-C3-C4-C5 84°; C6-C7-O8-C9 -61°; C7-O8-C9-F10 -160° | 1.09 |
| 5 | H17-O1-C2-C3 62°; O1-C2-C3-C4 -179°; C2-C3-C4-C5 -67°; C6-C7-O8-C9 -53°; C7-O8-C9-F10 -160° | 1.12 |

C=C(C)[C@@H]1NC(=O)[C@@H]1C(=O)O:

| conformer | shape | ΔE (kcal/mol) |
| --- | --- | --- |
| 1 | C1-C2-C4-N5 12°; C6-C8-C9-O10 -154°; C8-C9-O11-H20 -6°; hydrogen bond O11-H···O7 2.00 Å | 0.00 |
| 2 | C1-C2-C4-N5 8°; C6-C8-C9-O10 172°; C8-C9-O11-H20 -178° | 0.79 |
| 3 | C1-C2-C4-N5 -137°; C6-C8-C9-O10 -152°; C8-C9-O11-H20 -5°; hydrogen bond O11-H···O7 2.01 Å | 1.07 |
| 4 | C1-C2-C4-N5 -160°; C6-C8-C9-O10 -28°; C8-C9-O11-H20 179° | 2.07 |
| 5 | C1-C2-C4-N5 -173°; C6-C8-C9-O10 151°; C8-C9-O11-H20 -179° | 2.72 |

C=C(C)[C@@H]1NC(=O)[C@H]1C(=O)O:

| conformer | shape | ΔE (kcal/mol) |
| --- | --- | --- |
| 1 | C1-C2-C4-N5 2°; C6-C8-C9-O10 142°; C8-C9-O11-H20 10°; hydrogen bond O11-H···O7 2.06 Å | 0.00 |
| 2 | C1-C2-C4-N5 -140°; C6-C8-C9-O10 81°; C8-C9-O11-H20 176° | 0.12 |
| 3 | C1-C2-C4-N5 -134°; C6-C8-C9-O10 81°; C8-C9-O11-H20 176° | 0.14 |
| 4 | C1-C2-C4-N5 -140°; C6-C8-C9-O10 139°; C8-C9-O11-H20 11°; hydrogen bond O11-H···O7 2.08 Å | 0.99 |
| 5 | C1-C2-C4-N5 -135°; C6-C8-C9-O10 -123°; C8-C9-O11-H20 -177° | 1.12 |